## Bonds broken and formed, computed (gas phase, 298.15 K, bond dissociation enthalpies in kJ/mol, from a machine-learned potential, ±3 kJ/mol)

CP(C)c1nccc(C#CC=NO)n1 + methane (C) -> CC#CC=NO + CP(C)c1ncccn1: ΔH 19.9 kJ/mol
  broken: C-C in CP(C)c1nccc(C#CC=NO)n1 556.9, C-H in methane (C) 438.0
  formed: C-C in CC#CC=NO 531.5, C-H in CP(C)c1ncccn1 443.5